## Conformers of Nc1scnc1NC(=O)c1ccccc1, computed (gas phase, atoms numbered as in the SMILES, hydrogens last, ±0.4 kJ/mol)

conformer: shape, relative energy (kJ/mol)
1: H16-N1-C2-S3 141°; N5-C6-N7-C8 -142°; C6-N7-C8-O9 -2°; N7-C8-C10-C11 -158°; hydrogen bond N1-H···O9 1.92 Å, 0.0
2: H16-N1-C2-S3 -44°; N5-C6-N7-C8 -116°; C6-N7-C8-O9 -165°; N7-C8-C10-C11 -144°, 25.3